Bond dissociation enthalpy by substituent, computed (gas phase, 298.15 K, ±0.5 kcal/mol)

substituent,molecule,product,bond dissociation enthalpy (kcal/mol)
4-(trifluoromethyl)phenyl,FC(F)CCc1ccc(C(F)(F)F)cc1,FC(F)C[CH]c1ccc(C(F)(F)F)cc1 + [H],88.8
phenyl,FC(F)CCc1ccccc1,FC(F)C[CH]c1ccccc1 + [H],89.6
cyano,N#CCCC(F)F,N#C[CH]CC(F)F + [H],93.7
mercapto,FC(F)CCS,FC(F)C[CH]S + [H],94.1
acetoxy,CC(=O)OCCC(F)F,CC(=O)O[CH]CC(F)F + [H],98.5

substituent,molecule,product,bond dissociation enthalpy (kcal/mol)
ethynyl,C#CCNC(=O)CNC(C)=O,C#C[CH]NC(=O)CNC(C)=O + [H],81.9
methylthio,CSCNC(=O)CNC(C)=O,CS[CH]NC(=O)CNC(C)=O + [H],91.4
hydroxy,CC(=O)NCC(=O)NCO,CC(=O)NCC(=O)N[CH]O + [H],92.0
methoxy,COCNC(=O)CNC(C)=O,CO[CH]NC(=O)CNC(C)=O + [H],94.6
hydroxymethyl,CC(=O)NCC(=O)NCCO,CC(=O)NCC(=O)N[CH]CO + [H],95.5

substituent,molecule,product,bond dissociation enthalpy (kcal/mol)
hydroxymethyl,CC(=O)Nc1cocc1CO,CC(=O)Nc1co[c]c1CO + [H],119.6
ethyl,CCc1cocc1NC(C)=O,CCc1[c]occ1NC(C)=O + [H],119.7
cyclopropyl,CC(=O)Nc1cocc1C1CC1,CC(=O)Nc1co[c]c1C1CC1 + [H],119.7
H,CC(=O)Nc1ccoc1,CC(=O)Nc1c[c]oc1 + [H],119.7
nitro,CC(=O)Nc1cocc1[N+](=O)[O-],CC(=O)Nc1co[c]c1[N+](=O)[O-] + [H],121.9